Calculated conformers (isolated molecules, atoms numbered as in the SMILES, hydrogens last, ±0.1 kcal/mol):

C=Cc1snnc1[P@@](C)C[C@@H](O[P@@](C)CN(C)C)C(N)=O

| conformer | shape | relative energy (kcal/mol) |
| --- | --- | --- |
| 1 | C1-C2-C3-S4 -13°; N6-C7-P8-C9 -21°; C7-P8-C10-C11 -48°; P8-C10-C11-O12 108°; C10-C11-O12-P13 -162°; hydrogen bond N20-H···N16 2.03 Å | 0.00 |
| 2 | C1-C2-C3-S4 -178°; N6-C7-P8-C9 -101°; C7-P8-C10-C11 166°; P8-C10-C11-O12 -63°; C10-C11-O12-P13 -156°; hydrogen bond N20-H···N16 2.05 Å | 2.67 |
| 3 | C1-C2-C3-S4 53°; N6-C7-P8-C9 170°; C7-P8-C10-C11 57°; P8-C10-C11-O12 144°; C10-C11-O12-P13 -107°; hydrogen bond N20-H···N16 1.99 Å | 4.85 |
| 4 | C1-C2-C3-S4 -2°; N6-C7-P8-C9 -41°; C7-P8-C10-C11 178°; P8-C10-C11-O12 -44°; C10-C11-O12-P13 -58° | 4.97 |
| 5 | C1-C2-C3-S4 -12°; N6-C7-P8-C9 3°; C7-P8-C10-C11 -51°; P8-C10-C11-O12 -56°; C10-C11-O12-P13 -137° | 7.65 |

C=Cc1snnc1[P@@](C)C[C@H](O[P@](C)CN(C)C)C(N)=O

| conformer | shape | relative energy (kcal/mol) |
| --- | --- | --- |
| 1 | C1-C2-C3-S4 16°; N6-C7-P8-C9 -46°; C7-P8-C10-C11 58°; P8-C10-C11-O12 -180°; C10-C11-O12-P13 117° | 0.00 |
| 2 | C1-C2-C3-S4 0°; N6-C7-P8-C9 -47°; C7-P8-C10-C11 -177°; P8-C10-C11-O12 -66°; C10-C11-O12-P13 143° | 1.06 |
| 3 | C1-C2-C3-S4 -154°; N6-C7-P8-C9 -21°; C7-P8-C10-C11 -42°; P8-C10-C11-O12 60°; C10-C11-O12-P13 110° | 1.21 |
| 4 | C1-C2-C3-S4 -156°; N6-C7-P8-C9 -35°; C7-P8-C10-C11 74°; P8-C10-C11-O12 46°; C10-C11-O12-P13 83° | 1.30 |
| 5 | C1-C2-C3-S4 22°; N6-C7-P8-C9 122°; C7-P8-C10-C11 84°; P8-C10-C11-O12 -64°; C10-C11-O12-P13 127° | 1.34 |

C=Cn1c(Br)cc(S)c1SCO

| conformer | shape | relative energy (kcal/mol) |
| --- | --- | --- |
| 1 | C1-C2-N3-C4 39°; C6-C7-S8-H17 176°; C7-C9-S10-C11 -90°; C9-S10-C11-O12 71°; S10-C11-O12-H20 -60° | 0.00 |
| 2 | C1-C2-N3-C4 145°; C6-C7-S8-H17 178°; C7-C9-S10-C11 90°; C9-S10-C11-O12 -69°; S10-C11-O12-H20 59° | 0.36 |
| 3 | C1-C2-N3-C4 41°; C6-C7-S8-H17 139°; C7-C9-S10-C11 -91°; C9-S10-C11-O12 51°; S10-C11-O12-H20 39° | 1.13 |
| 4 | C1-C2-N3-C4 146°; C6-C7-S8-H17 -163°; C7-C9-S10-C11 93°; C9-S10-C11-O12 -50°; S10-C11-O12-H20 -45° | 1.28 |
| 5 | C1-C2-N3-C4 147°; C6-C7-S8-H17 20°; C7-C9-S10-C11 93°; C9-S10-C11-O12 -53°; S10-C11-O12-H20 -41° | 1.51 |

C=Cn1c(Cl)cnc1N

| conformer | shape | relative energy (kcal/mol) |
| --- | --- | --- |
| 1 | C1-C2-N3-C4 156°; N7-C8-N9-H14 15° | 0.00 |
| 2 | C1-C2-N3-C4 -37°; N7-C8-N9-H14 3° | 0.97 |

C=Cn1cc(Br)c(C(C)(C)C(F)(F)F)c1O

| conformer | shape | relative energy (kcal/mol) |
| --- | --- | --- |
| 1 | C1-C2-N3-C4 4°; C5-C7-C8-C9 -131°; C7-C8-C11-F12 -179°; C7-C15-O16-H27 40° | 0.00 |
| 2 | C1-C2-N3-C4 5°; C5-C7-C8-C9 64°; C7-C8-C11-F12 -60°; C7-C15-O16-H27 26° | 0.29 |
| 3 | C1-C2-N3-C4 -172°; C5-C7-C8-C9 10°; C7-C8-C11-F12 178°; C7-C15-O16-H27 -37° | 1.69 |
| 4 | C1-C2-N3-C4 0°; C5-C7-C8-C9 163°; C7-C8-C11-F12 -60°; C7-C15-O16-H27 -3° | 1.91 |
| 5 | C1-C2-N3-C4 -179°; C5-C7-C8-C9 -162°; C7-C8-C11-F12 -61°; C7-C15-O16-H27 3° | 3.60 |